## Tautomers (computed, gas phase, 298.15 K, ±0.7 kcal/mol)

tautomer A	tautomer B	ΔH (A to B) (kcal/mol)	ΔG (A to B) (kcal/mol)
CSCOC(=O)CC=C1C=CC(=N)C=C1	CSCOC(=O)C=Cc1ccc(N)cc1	-20.9	-21.4
CSCOC(=O)C=CC1=CCC(=N)C=C1	CSCOC(=O)C=Cc1ccc(N)cc1	-27.0	-26.8
CSCOC(O)=CC=C1C=CC(=N)C=C1	CSCOC(=O)C=Cc1ccc(N)cc1	-38.0	-38.1